Bond dissociation enthalpy by substituent (calculated, isolated molecules, 298.15 K, machine-learned potential, ±0.4 kcal/mol)

substituent: molecule, product, bond dissociation enthalpy (kcal/mol)
formyl: O=CCC(O)O, O=CC[C](O)O + [H], 93.6
carboxymethyl: O=C(O)CCC(O)O, O=C(O)CC[C](O)O + [H], 93.9
chloro: OC(O)CCl, O[C](O)CCl + [H], 94.0
2-oxopropyl: CC(=O)CCC(O)O, CC(=O)CC[C](O)O + [H], 94.4
carboxy: O=C(O)CC(O)O, O=C(O)C[C](O)O + [H], 94.5
nitro: O=[N+]([O-])CC(O)O, O=[N+]([O-])C[C](O)O + [H], 94.8
difluoromethyl: OC(O)CC(F)F, O[C](O)CC(F)F + [H], 95.2
methylthio: CSCC(O)O, CSC[C](O)O + [H], 95.3
trimethylsilyl: C[Si](C)(C)CC(O)O, C[Si](C)(C)C[C](O)O + [H], 95.7
4-(trifluoromethyl)phenyl: OC(O)Cc1ccc(C(F)(F)F)cc1, O[C](O)Cc1ccc(C(F)(F)F)cc1 + [H], 95.9
H: CC(O)O, C[C](O)O + [H], 95.9
ethyl: CCCC(O)O, CCC[C](O)O + [H], 96.0
methyl: CCC(O)O, CC[C](O)O + [H], 96.1
propargyl: C#CCCC(O)O, C#CCC[C](O)O + [H], 96.2
allyl: C=CCCC(O)O, C=CCC[C](O)O + [H], 96.6
2-hydroxyethyl: OCCCC(O)O, OCCC[C](O)O + [H], 96.7
4-pyridyl: OC(O)Cc1ccncc1, O[C](O)Cc1ccncc1 + [H], 97.0
4-fluorophenyl: OC(O)Cc1ccc(F)cc1, O[C](O)Cc1ccc(F)cc1 + [H], 97.1
cyclopropyl: OC(O)CC1CC1, O[C](O)CC1CC1 + [H], 97.1
hydroxy: OCC(O)O, OC[C](O)O + [H], 97.6